# Calculated bond strengths of C#CCC=Cc1ccccc1 (isolated molecules, 298.15 K, ±2 kJ/mol)

bond	radicals formed	bond dissociation enthalpy (kJ/mol)
C-C	[C]#C + [CH2]C=Cc1ccccc1	441.8
C-C	C#C[CH2] + [CH]=Cc1ccccc1	375.0
C-C	[CH]=CCC#C + [c]1ccccc1 (phenyl radical)	490.6
C-H	[C]#CCC=Cc1ccccc1 + [H] (hydrogen atom)	558.0
C-H	C#C[CH]C=Cc1ccccc1 + [H] (hydrogen atom)	314.5
C-H	C#CC[C]=Cc1ccccc1 + [H] (hydrogen atom)	457.3
C-H	C#CCC=[C]c1ccccc1 + [H] (hydrogen atom)	437.9
C-H	C#CCC=Cc1[c]cccc1 + [H] (hydrogen atom)	467.8
C-H	C#CCC=Cc1c[c]ccc1 + [H] (hydrogen atom)	470.6
C-H	C#CCC=Cc1cc[c]cc1 + [H] (hydrogen atom)	472.7